Enthalpies of isomers (calculated, isolated molecules, 298.15 K):

C13H12N2O2 (±1.1 kJ/mol)

isomer	ΔH relative to the lowest isomer listed (kJ/mol)
N#C[C@H]1CCC=C[C@@H]1c1ccc([N+](=O)[O-])cc1	0
N#C[C@H]1CCC=C[C@H]1c1ccc([N+](=O)[O-])cc1	2

C4H8FNS (±0.7 kJ/mol)

isomer	ΔH relative to the lowest isomer listed (kJ/mol)
CSC/N=C/CF	0
CSC/N=C\CF	12

C15H13N4O3PS (±1.4 kJ/mol)

isomer	ΔH relative to the lowest isomer listed (kJ/mol)
CP(C)c1cccnc1OC(=O)/C(=C\c1cnno1)c1cnsc1	0
CP(C)c1cccnc1OC(=O)/C(=C/c1cnno1)c1cnsc1	0

C12H8FNO (±1 kJ/mol)

isomer	ΔH relative to the lowest isomer listed (kJ/mol)
C=C/C=C(\C#N)C(=O)c1ccc(F)cc1	0
C=C/C=C(/C#N)C(=O)c1ccc(F)cc1	9

C10H13NO (±2 kJ/mol)

isomer	ΔH relative to the lowest isomer listed (kJ/mol)
C[C@H](CC(N)=O)c1ccccc1	0
CC(C)NC(=O)c1ccccc1	11
OC[C@H]1N[C@@H]1Cc1ccccc1	180

C11H16OSSi (±1 kJ/mol)

isomer	ΔH relative to the lowest isomer listed (kJ/mol)
C[Si](C)(C)CC(=O)/C=C/c1cccs1	0
C[Si](C)(C)CC(=O)/C=C\c1cccs1	19

C10H9NO4S (±3 kJ/mol)

isomer	ΔH relative to the lowest isomer listed (kJ/mol)
O=C1OC[C@H](S)[C@H]1c1ccc([N+](=O)[O-])cc1	0
O=C1OC[C@H](c2ccc([N+](=O)[O-])cc2)[C@H]1S	4
O=[N+]([O-])c1ccc(C2=CCCS2(=O)=O)cc1	89
CS(=O)(=O)C1=C[C@H]1c1ccc([N+](=O)[O-])cc1	301

C19H21N3OS (±1.4 kJ/mol)

isomer	ΔH relative to the lowest isomer listed (kJ/mol)
C#C[C@H]1C[C@@](S)(Cc2ccnc3cnncc23)C[C@@H]1OC1CCC1	0
C#C[C@H]1C[C@](S)(Cc2ccnc3cnncc23)C[C@@H]1OC1CCC1	2
C#C[C@H]1C[C@@](S)(Cc2ccnc3cnncc23)C[C@H]1OC1CCC1	7
C#C[C@H]1C[C@](S)(Cc2ccnc3cnncc23)C[C@H]1OC1CCC1	10